Reaction energies, calculated (gas phase, 298.15 K, from a machine-learned potential, ±3 kJ/mol)

reaction	heat of reaction (kJ/mol)	ΔG (kJ/mol)
OB(O)c1cc(F)co1 + chlorine, ClCl → OB(O)c1cc(F)c(Cl)o1 + hydrogen chloride, Cl	-90	-89
OB(O)c1cc(F)co1 + chlorine, ClCl → OB(O)c1occ(F)c1Cl + hydrogen chloride, Cl	-100	-98
N#Cc1ccc(CC(C#N)C(=O)O)cc1 + chlorine, ClCl → N#Cc1ccc(C(Cl)C(C#N)C(=O)O)cc1 + hydrogen chloride, Cl	-108	-106
N#Cc1ccc(CC(C#N)C(=O)O)cc1 + water, O → N#Cc1ccc(CC(C(N)=O)C(=O)O)cc1	-95	-46
COC(=O)CC(O)CC=O + methylamine, CN → CN=CCC(O)CC(=O)OC + water, O	-20	-13
COC(=O)CC(O)CC=O + hydroxylamine, NO → COC(=O)CC(O)CC=NO + water, O	-54	-49